**Acidities, calculated (gas phase, 298.15 K, ±2 kJ/mol)**

CN(C)c1cc2cccc(Br)c2[nH]1

ion formed: atom, deprotonation enthalpy (kJ/mol)
CN(C)c1cc2cccc(Br)c2[n-]1: N, 1430.6

CCC1CC(F)CCC1C(=O)O

CCC1CC(F)CCC1C(=O)[O-]: O, 1420.8
CCC1CC(F)CC[C-]1C(=O)O: C, 1522.4

CNC(=O)OCC#N

C[N-]C(=O)OCC#N: N, 1463.6
CNC(=O)O[CH-]C#N: C, 1541.7

CN(C)C(=O)CCC(N)=O

CN(C)C(=O)CCC([NH-])=O: N, 1489.7
CN(C)C(=O)[CH-]CC(N)=O: C, 1505.7
CN(C)C(=O)C[CH-]C(N)=O: C, 1530.4

CC(=O)NC1COC(F)C1

CC(=O)[N-]C1COC(F)C1: N, 1472.8
[CH2-]C(=O)NC1COC(F)C1: C, 1557.2

C#Cc1ccccc1C=O

[C-]#Cc1ccccc1C=O: C, 1514.6

O=C1CCO1

O=C1[CH-]CO1: C, 1547.7

O=C(Cc1ccco1)N=CCc1ccccc1

O=C([CH-]c1ccco1)N=CCc1ccccc1: C, 1443.3

O=C(O)CC1CCC(C(F)F)C1=O

O=C(O)CC1CC[C-](C(F)F)C1=O: C, 1374.9
O=C([O-])CC1CCC(C(F)F)C1=O: O, 1395.9
O=C(O)C[C-]1CCC(C(F)F)C1=O: C, 1401.4
O=C(O)[CH-]C1CCC(C(F)F)C1=O: C, 1491.0

C#CC(Br)CCCC(=O)O

C#CC(Br)CCCC(=O)[O-]: O, 1414.3
C#CC(Br)CC[CH-]C(=O)O: C, 1505.1
[C-]#CC(Br)CCCC(=O)O: C, 1527.5

COc1cc(N)ccn1

COc1cc([NH-])ccn1: N, 1498.7